One bond to hydrogen stretched or pressed, calculated positions (Å) and forces (eV/Å, ±0.009). Atoms in the order of the SMILES, hydrogens last

| molecule | bond | relaxed length (Å) | length (Å) | force on H, away from its neighbour (eV/Å) | energy above the relaxed shape (eV) |
| --- | --- | --- | --- | --- | --- |
| C=C[C@@H](C#CC)S/C=C\[C@H]1CO1 | C6–H17 | 1.089 | 1.197 | -2.652 | 0.160 |

**C=C[C@@H](C#CC)S/C=C\[C@H]1CO1**

Positions:
C1 0.316 2.658 -1.173
C2 0.984 2.164 -0.134
C3 0.351 1.554 1.083
C4 -1.103 1.639 1.113
C5 -2.308 1.690 1.115
C6 -3.767 1.756 1.140
S7 0.922 -0.183 1.282
C8 0.205 -0.884 -0.152
C9 0.724 -1.924 -0.813
C10 2.009 -2.565 -0.496
C11 2.177 -4.017 -0.609
O12 2.696 -3.151 -1.614
H13 -0.766 2.671 -1.190
H14 0.843 3.063 -2.024
H15 2.066 2.148 -0.132
H16 0.760 2.028 1.978
H17 -4.170 2.542 0.332
H18 -4.198 0.782 0.915
H19 -4.118 2.066 2.122
H20 -0.748 -0.461 -0.442
H21 0.176 -2.342 -1.649
H22 2.657 -2.032 0.190
H23 1.332 -4.620 -0.916
H24 2.920 -4.513 0.003

Forces:
C1 -0.006 0.013 -0.017
C2 0.007 -0.004 -0.014
C3 0.000 -0.004 0.012
C4 0.005 0.001 -0.003
C5 -0.123 0.057 -0.061
C6 -0.709 1.570 -1.591
S7 0.004 -0.013 0.001
C8 -0.003 0.001 0.007
C9 0.025 0.002 0.023
C10 -0.016 0.021 -0.016
C11 0.020 -0.014 0.025
O12 -0.004 -0.007 -0.002
H13 0.005 -0.004 0.003
H14 -0.006 -0.005 0.011
H15 0.000 0.004 0.003
H16 0.003 0.006 0.008
H17 0.885 -1.745 1.790
H18 -0.034 0.057 -0.073
H19 -0.031 0.065 -0.072
H20 0.002 0.002 -0.005
H21 -0.002 -0.006 -0.008
H22 -0.007 -0.001 0.000
H23 -0.008 0.001 -0.008
H24 -0.004 0.004 -0.013